## Conformers of CS(=O)(=O)CS(=O)(=O)NCC(=O)O, computed (isolated molecules, atoms numbered as in the SMILES, hydrogens last, machine-learned potential, ±0.1 kcal/mol)

{"conformer": "1", "shape": "C1-S2-C5-S6 69°; S2-C5-S6-O7 -161°; C5-S6-N9-C10 -70°; S6-N9-C10-C11 97°; N9-C10-C11-O12 2°", "delta_e_kcal_per_mol": 0.00}
{"conformer": "2", "shape": "C1-S2-C5-S6 -76°; S2-C5-S6-O7 -177°; C5-S6-N9-C10 -72°; S6-N9-C10-C11 -99°; N9-C10-C11-O12 -130°; hydrogen bond N9-H···O4 2.24 Å; hydrogen bond O13-H···O7 1.89 Å", "delta_e_kcal_per_mol": 3.62}
{"conformer": "3", "shape": "C1-S2-C5-S6 101°; S2-C5-S6-O7 68°; C5-S6-N9-C10 -116°; S6-N9-C10-C11 77°; N9-C10-C11-O12 6°", "delta_e_kcal_per_mol": 4.14}
{"conformer": "4", "shape": "C1-S2-C5-S6 76°; S2-C5-S6-O7 -179°; C5-S6-N9-C10 158°; S6-N9-C10-C11 -177°; N9-C10-C11-O12 154°; hydrogen bond N9-H···O3 2.14 Å", "delta_e_kcal_per_mol": 4.65}
{"conformer": "5", "shape": "C1-S2-C5-S6 40°; S2-C5-S6-O7 50°; C5-S6-N9-C10 -76°; S6-N9-C10-C11 97°; N9-C10-C11-O12 -1°", "delta_e_kcal_per_mol": 4.79}